Calculated bonds broken and formed (gas phase, 298.15 K, bond dissociation enthalpies in kJ/mol, machine-learned potential, ±2 kJ/mol)

CC(=O)NCC(C)CBr + bromine (BrBr) -> CC(CBr)CNC(=O)CBr + hydrogen bromide (Br): ΔH -38.3 kJ/mol
  broken: C-H in CC(=O)NCC(C)CBr 411.6, Br-Br in bromine (BrBr) 192.5
  formed: C-Br in CC(CBr)CNC(=O)CBr 277.7, H-Br in hydrogen bromide (Br) 364.7

CC(=O)NCC(C)CCN + ammonia (N) -> acetamide (CC(N)=O) + CC(CN)CCN: ΔH 34.0 kJ/mol
  broken: C-N in CC(=O)NCC(C)CCN 410.4, N-H in ammonia (N) 448.6
  formed: C-N in acetamide (CC(N)=O) 410.2, N-H in CC(CN)CCN 414.8

CC(=O)NCC(C)CS(C)(=O)=O + hydrogen bromide (Br) -> CC(=O)NCBr + CCCS(C)(=O)=O: ΔH 36.4 kJ/mol
  broken: C-C in CC(=O)NCC(C)CS(C)(=O)=O 347.9, Br-H in hydrogen bromide (Br) 364.7
  formed: C-Br in CC(=O)NCBr 269.9, C-H in CCCS(C)(=O)=O 406.3

CC(=O)OCC(C)CBr + hydrogen bromide (Br) -> CC(Br)CBr + methyl acetate (COC(C)=O): ΔH 24.1 kJ/mol
  broken: C-C in CC(=O)OCC(C)CBr 357.3, Br-H in hydrogen bromide (Br) 364.7
  formed: C-Br in CC(Br)CBr 282.2, C-H in methyl acetate (COC(C)=O) 415.7

CC(=O)OCC(C)CC(C)(C)C + hydrogen ([H][H]) -> acetic acid (CC(=O)O) + CC(C)CC(C)(C)C: ΔH -67.5 kJ/mol
  broken: O-C in CC(=O)OCC(C)CC(C)(C)C 377.3, H-H in hydrogen ([H][H]) 435.4
  formed: O-H in acetic acid (CC(=O)O) 457.3, C-H in CC(C)CC(C)(C)C 422.9

CC(=O)OCC(C)CC1CC1 + hydrogen sulfide (S) -> CC(=O)OS + CC(C)CC1CC1: ΔH 76.0 kJ/mol
  broken: O-C in CC(=O)OCC(C)CC1CC1 376.9, S-H in hydrogen sulfide (S) 380.5
  formed: O-S in CC(=O)OS 255.4, C-H in CC(C)CC1CC1 426.0